Geometry and vibrations (calculated, isolated molecules, Å, at the energy minimum):

C[Si](C)(C)/N=C/C=C\C1CC1, C9H17NSi:

Harmonic vibrations (cm^-1): 18, 55, 68, 72, 136, 141, 143, 160, 171, 193, 194, 213, 268, 271, 319, 321, 400, 511, 605, 673, 680, 694, 704, 753, 761, 775, 776, 827, 837, 863, 863, 881, 908, 909, 953, 1001, 1003, 1010, 1048, 1076, 1155, 1175, 1210, 1212, 1285, 1287, 1292, 1294, 1340, 1426, 1456, 1460, 1460, 1468, 1469, 1472, 1475, 1478, 1511, 1648, 1704, 2959, 3025, 3030, 3030, 3107, 3109, 3112, 3113, 3118, 3120, 3121, 3144, 3149, 3168, 3231, 3232, 3247
Zero-point energy: 149.5 kcal/mol
Entropy at 298.15 K (vibrations below 60 cm^-1 counted as 60): 510.1 J/(mol K)
Rotational constants (GHz): 1.617, 0.437, 0.398

28
C[Si](C)(C)/N=C/C=C\C1CC1
C -0.093 -3.496 0.227
Si -0.979 -1.866 -0.007
C -1.785 -1.818 -1.685
C -2.245 -1.634 1.338
N 0.102 -0.499 0.071
C 1.358 -0.596 0.269
C 2.304 0.523 0.331
C 2.041 1.835 0.186
C 0.749 2.476 -0.061
C 0.740 3.714 -0.934
C 0.530 3.851 0.536
H 0.670 -3.656 -0.535
H 0.389 -3.557 1.204
H -0.803 -4.322 0.160
H -2.286 -0.863 -1.846
H -1.045 -1.946 -2.476
H -2.527 -2.612 -1.787
H -2.755 -0.677 1.228
H -2.997 -2.424 1.310
H -1.776 -1.652 2.323
H 1.841 -1.574 0.411
H 3.332 0.236 0.513
H 2.885 2.516 0.259
H -0.102 1.819 -0.124
H 1.686 4.037 -1.344
H -0.109 3.843 -1.587
H 1.335 4.265 1.126
H -0.462 4.075 0.894

C[Si](C)(C)/N=C\C=C/C1CC1, C9H17NSi:

Harmonic vibrations (cm^-1): 24, 41, 64, 75, 132, 140, 145, 163, 170, 171, 212, 226, 245, 251, 311, 389, 458, 505, 595, 655, 674, 695, 702, 726, 754, 776, 778, 794, 834, 861, 864, 865, 883, 915, 964, 964, 1005, 1052, 1067, 1080, 1128, 1198, 1205, 1222, 1284, 1288, 1289, 1295, 1349, 1413, 1455, 1459, 1461, 1465, 1468, 1471, 1475, 1477, 1512, 1667, 1691, 3028, 3028, 3030, 3039, 3108, 3109, 3114, 3116, 3117, 3118, 3130, 3148, 3152, 3182, 3204, 3235, 3249
Zero-point energy: 149.5 kcal/mol
Entropy at 298.15 K (vibrations below 60 cm^-1 counted as 60): 509.9 J/(mol K)
Rotational constants (GHz): 2.450, 0.341, 0.340

28
C[Si](C)(C)/N=C\C=C/C1CC1
C 1.667 2.037 1.500
Si 0.276 1.026 2.232
C -1.371 1.874 1.986
C 0.581 0.805 4.053
N 0.253 -0.578 1.543
C 0.089 -0.944 0.335
C -0.136 -0.079 -0.825
C -0.299 -0.512 -2.088
C -0.287 -1.897 -2.574
C -1.181 -2.239 -3.744
C 0.296 -2.155 -3.945
H 1.513 2.256 0.443
H 1.768 2.987 2.028
H 2.614 1.503 1.593
H -1.384 2.837 2.501
H -1.592 2.054 0.934
H -2.179 1.267 2.397
H 0.609 1.765 4.572
H -0.207 0.199 4.502
H 1.529 0.296 4.226
H 0.115 -2.015 0.120
H -0.173 0.987 -0.640
H -0.458 0.236 -2.859
H -0.142 -2.679 -1.846
H -1.791 -1.442 -4.142
H -1.645 -3.213 -3.743
H 0.686 -1.303 -4.481
H 0.847 -3.073 -4.081

C[Si](C)(C)/N=C\C=C\C1CC1, C9H17NSi:

Harmonic vibrations (cm^-1): 19, 34, 57, 105, 122, 135, 140, 147, 169, 191, 202, 218, 229, 262, 293, 369, 480, 534, 589, 613, 674, 694, 702, 715, 764, 776, 792, 821, 829, 836, 863, 864, 881, 916, 968, 1004, 1017, 1052, 1079, 1088, 1135, 1162, 1211, 1230, 1285, 1286, 1290, 1295, 1332, 1418, 1424, 1455, 1459, 1460, 1468, 1469, 1475, 1476, 1513, 1673, 1695, 3000, 3026, 3027, 3030, 3107, 3108, 3113, 3114, 3114, 3118, 3144, 3144, 3147, 3162, 3190, 3232, 3246
Zero-point energy: 149.4 kcal/mol
Entropy at 298.15 K (vibrations below 60 cm^-1 counted as 60): 509.6 J/(mol K)
Rotational constants (GHz): 1.848, 0.427, 0.402

28
C[Si](C)(C)/N=C\C=C\C1CC1
C 0.258 -0.389 4.032
Si 0.035 -0.344 2.187
C -1.779 -0.129 1.788
C 0.681 -1.937 1.450
N 0.956 1.021 1.613
C 1.110 1.446 0.425
C 0.547 0.898 -0.809
C 0.805 1.465 -1.998
C 0.298 1.009 -3.304
C 0.122 -0.471 -3.568
C -1.081 0.396 -3.405
H -0.287 -1.221 4.480
H -0.100 0.537 4.484
H 1.313 -0.495 4.288
H -2.372 -0.904 2.276
H -1.975 -0.186 0.717
H -2.139 0.838 2.141
H 1.757 -2.026 1.610
H 0.202 -2.797 1.920
H 0.499 -1.999 0.377
H 1.735 2.334 0.263
H -0.085 0.020 -0.733
H 1.446 2.341 -2.008
H 0.611 1.603 -4.150
H 0.386 -1.132 -2.756
H 0.363 -0.832 -4.556
H -1.666 0.630 -4.281
H -1.639 0.324 -2.483

C[Si](C)(C)/N=C/C=C\N, C6H14N2Si:

Harmonic vibrations (cm^-1): 36, 76, 100, 148, 165, 175, 180, 186, 197, 203, 242, 277, 307, 342, 394, 470, 616, 672, 690, 701, 717, 752, 762, 766, 777, 853, 861, 865, 904, 990, 1013, 1013, 1130, 1187, 1284, 1286, 1292, 1327, 1402, 1456, 1460, 1460, 1468, 1470, 1474, 1478, 1553, 1622, 1696, 2990, 3025, 3028, 3028, 3106, 3109, 3110, 3112, 3115, 3116, 3181, 3220, 3407, 3727
Zero-point energy: 121.2 kcal/mol
Entropy at 298.15 K (vibrations below 60 cm^-1 counted as 60): 463.2 J/(mol K)
Rotational constants (GHz): 2.259, 0.733, 0.669

23
C[Si](C)(C)/N=C/C=C\N
C -1.528 -1.799 -0.958
Si -0.999 -0.614 0.380
C -0.613 -1.564 1.944
C -2.358 0.616 0.714
N 0.374 0.272 -0.214
C 1.529 0.271 0.364
C 2.674 0.999 -0.107
C 2.649 1.777 -1.226
N 1.568 1.949 -2.005
H -0.747 -2.534 -1.160
H -1.734 -1.267 -1.888
H -2.432 -2.338 -0.670
H 0.185 -2.292 1.792
H -0.314 -0.901 2.757
H -1.498 -2.111 2.276
H -3.269 0.116 1.047
H -2.597 1.184 -0.186
H -2.060 1.326 1.486
H 1.699 -0.308 1.281
H 3.595 0.929 0.450
H 3.542 2.306 -1.533
H 0.726 1.452 -1.728
H 1.608 2.529 -2.818

C[Si](C)(C)/N=C\C=C/N, C6H14N2Si:

Harmonic vibrations (cm^-1): 34, 54, 90, 131, 144, 163, 170, 175, 187, 216, 238, 257, 267, 403, 440, 506, 550, 594, 646, 673, 695, 701, 728, 754, 777, 793, 863, 864, 881, 947, 990, 1041, 1106, 1217, 1286, 1287, 1293, 1320, 1402, 1455, 1459, 1461, 1468, 1468, 1476, 1480, 1646, 1678, 1699, 2984, 3027, 3028, 3030, 3108, 3109, 3113, 3116, 3117, 3118, 3182, 3209, 3605, 3718
Zero-point energy: 121.0 kcal/mol
Entropy at 298.15 K (vibrations below 60 cm^-1 counted as 60): 471.5 J/(mol K)
Rotational constants (GHz): 2.770, 0.624, 0.608

23
C[Si](C)(C)/N=C\C=C/N
C -1.806 -0.293 -1.333
Si -0.139 -1.058 -0.968
C -0.189 -2.857 -1.439
C 1.212 -0.209 -1.942
N 0.210 -1.007 0.738
C 0.328 0.006 1.503
C 0.192 1.411 1.160
C 0.330 2.426 2.041
N 0.678 2.340 3.368
H -2.067 -0.427 -2.385
H -1.830 0.775 -1.116
H -2.582 -0.771 -0.734
H -0.406 -2.986 -2.501
H -0.957 -3.380 -0.869
H 0.766 -3.337 -1.226
H 1.049 -0.336 -3.014
H 1.266 0.860 -1.735
H 2.183 -0.644 -1.701
H 0.560 -0.195 2.556
H -0.034 1.674 0.137
H 0.208 3.442 1.692
H 0.427 3.118 3.948
H 0.599 1.449 3.822

C[Si](C)(C)/N=C/C=C\S, C6H13NSSi:

Harmonic vibrations (cm^-1): 28, 74, 81, 145, 150, 163, 170, 190, 195, 218, 225, 293, 322, 353, 442, 602, 608, 675, 677, 695, 705, 720, 755, 765, 775, 836, 865, 868, 883, 969, 1001, 1003, 1052, 1229, 1287, 1290, 1295, 1400, 1428, 1456, 1460, 1460, 1468, 1470, 1477, 1573, 1665, 2347, 2994, 3027, 3030, 3031, 3108, 3112, 3114, 3115, 3118, 3119, 3170, 3189
Zero-point energy: 110.0 kcal/mol
Entropy at 298.15 K (vibrations below 60 cm^-1 counted as 60): 468.5 J/(mol K)
Rotational constants (GHz): 1.905, 0.600, 0.533

22
C[Si](C)(C)/N=C/C=C\S
C 0.498 0.296 -2.337
Si -0.656 0.041 -0.890
C -1.824 1.481 -0.735
C -1.596 -1.552 -1.088
N 0.209 -0.065 0.626
C 1.483 0.021 0.743
C 2.212 -0.053 1.996
C 1.683 -0.211 3.231
S 0.019 -0.374 3.659
H 1.208 -0.524 -2.441
H 1.062 1.226 -2.248
H -0.078 0.351 -3.263
H -1.279 2.412 -0.579
H -2.431 1.592 -1.635
H -2.497 1.343 0.111
H -0.916 -2.400 -1.168
H -2.247 -1.726 -0.231
H -2.217 -1.531 -1.985
H 2.122 0.165 -0.137
H 3.287 0.035 1.927
H 2.350 -0.243 4.083
H -0.392 -0.285 2.360